Distorted molecules, computed positions (Å) and forces (kJ/mol/Å, ±0.9). Atoms in the order of the SMILES, hydrogens last

C=C(C)[C@H]1C(=O)NC(=O)[C@@H]1c1ccc(Cl)cc1

Energy above the relaxed shape: 93.0 kJ/mol

29
positions, forces
C -0.893 2.054 -1.669 3.1 9.5 -4.5
C -0.046 1.054 -1.913 -34.9 -5.4 18.3
C 1.162 1.208 -2.789 4.1 -6.7 1.8
C -0.254 -0.290 -1.272 -312.3 -22.7 107.7
C -0.050 -1.465 -2.221 -36.5 1.1 4.9
O -0.457 -1.581 -3.348 7.5 2.0 3.5
N 0.680 -2.423 -1.538 4.1 2.5 4.1
C 1.099 -2.044 -0.274 -4.1 -2.2 -2.2
O 1.692 -2.752 0.497 1.1 -0.2 0.2
C 0.699 -0.586 -0.088 -28.6 0.1 5.7
C 0.111 -0.257 1.255 5.2 1.9 2.7
C 0.250 1.032 1.767 -0.8 -2.1 0.5
C -0.352 1.394 2.965 -1.4 -2.1 2.0
C -1.097 0.449 3.659 3.5 2.9 -3.1
Cl -1.846 0.887 5.156 -0.9 -0.2 0.7
C -1.242 -0.844 3.173 -2.4 -0.7 1.8
C -0.637 -1.190 1.972 0.8 -0.6 -0.2
H -1.766 1.914 -1.047 -0.9 -2.4 -0.6
H -0.732 3.036 -2.091 0.8 -0.2 0.4
H 1.052 0.607 -3.691 0.5 -1.1 -0.9
H 2.070 0.871 -2.283 -0.6 1.3 -1.5
H 1.302 2.247 -3.079 -1.7 -0.1 1.5
H -1.593 -0.388 -0.813 395.5 21.5 -137.3
H 0.891 -3.326 -1.930 -0.2 0.1 -1.0
H 1.621 -0.012 -0.222 -2.7 2.4 -2.7
H 0.828 1.765 1.221 0.6 0.5 -0.4
H -0.245 2.392 3.363 0.3 0.2 -0.2
H -1.818 -1.567 3.733 1.7 1.0 -1.3
H -0.739 -2.202 1.607 -0.4 -0.1 -0.4

C(=C/[C@H]1C[C@H]1c1ccco1)/C1CCC1

Energy above the relaxed shape: 227.6 kJ/mol

30
positions, forces
C 1.221 0.409 -0.990 -72.0 -265.0 136.3
C 1.824 0.294 0.221 -146.1 -50.3 -123.2
C 1.580 -0.825 1.172 -125.3 308.7 102.1
C 1.651 -0.564 2.647 222.6 285.2 29.8
C 0.337 -0.706 2.144 -268.7 -231.9 -150.8
C -0.629 0.402 2.017 184.8 -36.3 78.4
C -0.586 1.617 2.665 -148.7 -37.8 -38.3
C -1.745 2.334 2.211 -94.1 -145.1 -345.0
C -2.280 1.515 1.157 -19.5 -1.7 136.2
O -1.616 0.233 1.107 -56.3 330.8 80.0
C 0.223 -0.572 -1.649 479.6 -55.9 646.0
C 0.591 -1.223 -2.874 271.4 -345.6 -380.4
C -0.857 -1.333 -3.265 -87.0 415.9 -179.2
C -0.974 -0.080 -2.162 -623.0 139.9 -322.9
H 1.464 1.190 -1.600 65.0 221.5 -137.0
H 2.408 1.127 0.513 73.5 49.0 43.4
H 1.800 -1.764 0.848 41.9 -232.6 -69.1
H 2.097 -1.315 3.209 47.8 -105.4 114.6
H 1.960 0.491 2.935 -26.2 -142.5 -33.8
H -0.175 -1.710 2.288 66.8 127.2 -8.4
H 0.047 1.933 3.470 31.2 -22.0 -4.2
H -2.098 3.365 2.334 35.6 -66.1 28.9
H -3.193 1.602 0.514 119.7 -13.0 77.5
H 0.088 -1.366 -0.860 -37.8 59.2 -67.7
H 1.079 -2.254 -2.951 -8.9 127.8 88.7
H 1.220 -0.622 -3.598 -96.5 -16.9 72.4
H -1.455 -2.162 -3.019 -22.2 -112.8 67.4
H -1.088 -1.033 -4.337 14.5 -41.6 122.0
H -1.974 -0.056 -1.615 155.6 -6.1 -14.1
H -0.914 0.935 -2.689 22.3 -136.4 50.3